Bond lengths and angles, calculated (gas phase, atoms numbered as in the SMILES, hydrogens last)

CC(=O)[C@H]1CCC[C@H](C(=O)O)C1

bond,length (Å)
C1-C2,1.507
C2=O3,1.212
C2-C4,1.517
C4-C5,1.536
C5-C6,1.525
C6-C7,1.524
C7-C8,1.534
C8-C9,1.511
C9=O10,1.204
C9-O11,1.351
C8-C12,1.525
C12-C4,1.526

angle,value (degrees)
C1-C2-O3,121.7
C1-C2-C4,116.5
O3-C2-C4,121.8
C2-C4-C5,108.8
C2-C4-C12,111.2
C5-C4-C12,110.8
C4-C5-C6,110.9
C5-C6-C7,110.9
C6-C7-C8,111.2
C7-C8-C9,111.1
C7-C8-C12,111.1
C9-C8-C12,111.7
C8-C9-O10,126.5
C8-C9-O11,111.7

CC(=O)[C@H]1CCC[C@@H](C(C)C)C1

bond,length (Å)
C1-C2,1.508
C2=O3,1.212
C2-C4,1.516
C4-C5,1.523
C5-C6,1.524
C6-C7,1.525
C7-C8,1.528
C8-C9,1.537
C9-C10,1.526
C9-C11,1.525
C8-C12,1.529
C12-C4,1.537

angle,value (degrees)
C1-C2-O3,121.6
C1-C2-C4,116.6
O3-C2-C4,121.8
C2-C4-C5,112.1
C2-C4-C12,108.6
C5-C4-C12,110.5
C4-C5-C6,111.1
C5-C6-C7,111.2
C6-C7-C8,111.4
C7-C8-C9,112.5
C7-C8-C12,109.5
C9-C8-C12,113.7
C8-C9-C10,113.6
C8-C9-C11,111.7

CC(=O)[C@H]1CCC[C@@H](C(F)(F)F)C1

bond,length (Å)
C1-C2,1.507
C2=O3,1.211
C2-C4,1.519
C4-C5,1.523
C5-C6,1.524
C6-C7,1.524
C7-C8,1.526
C8-C9,1.509
C9-F10,1.340
C9-F11,1.340
C9-F12,1.341
C8-C13,1.527
C13-C4,1.535

angle,value (degrees)
C1-C2-O3,121.8
C1-C2-C4,116.7
O3-C2-C4,121.5
C2-C4-C5,112.1
C2-C4-C13,108.5
C5-C4-C13,110.5
C4-C5-C6,111.0
C5-C6-C7,111.3
C6-C7-C8,110.2
C7-C8-C9,111.3
C7-C8-C13,111.1
C9-C8-C13,110.8
C8-C9-F10,112.3
C8-C9-F11,111.7

CC(=O)[C@H]1CCC[C@H](C)C1

bond,length (Å)
C1-C2,1.511
C2=O3,1.212
C2-C4,1.522
C4-C5,1.526
C5-C6,1.526
C6-C7,1.525
C7-C8,1.526
C8-C9,1.521
C8-C10,1.526
C10-C4,1.534

angle,value (degrees)
C1-C2-O3,120.7
C1-C2-C4,117.2
O3-C2-C4,122.1
C2-C4-C5,112.2
C2-C4-C10,112.0
C5-C4-C10,110.7
C4-C5-C6,112.0
C5-C6-C7,111.7
C6-C7-C8,111.7
C7-C8-C9,111.6
C7-C8-C10,109.5
C9-C8-C10,111.0
C8-C10-C4,112.0

CC(=O)[C@H]1CCC[C@H](Cl)C1

bond,length (Å)
C1-C2,1.507
C2=O3,1.212
C2-C4,1.517
C4-C5,1.537
C5-C6,1.525
C6-C7,1.523
C7-C8,1.520
C8-Cl9,1.809
C8-C10,1.518
C10-C4,1.523

angle,value (degrees)
C1-C2-O3,121.7
C1-C2-C4,116.6
O3-C2-C4,121.7
C2-C4-C5,109.0
C2-C4-C10,111.3
C5-C4-C10,110.4
C4-C5-C6,111.0
C5-C6-C7,111.1
C6-C7-C8,112.1
C7-C8-Cl9,109.6
C7-C8-C10,112.1
Cl9-C8-C10,109.8
C8-C10-C4,112.3